Calculated reaction enthalpies from bond strengths (isolated molecules, 298.15 K, bond dissociation enthalpies in kJ/mol, from a machine-learned potential, ±3 kJ/mol)

C=CC(CC(C)=O)OCC=CCC(=O)O + hydrogen sulfide, S → O=C(O)CS + C=CCOC(C=C)CC(C)=O; broken C-C in C=CC(CC(C)=O)OCC=CCC(=O)O 407.9, S-H in hydrogen sulfide, S 380.5; formed C-S in O=C(O)CS 287.3, C-H in C=CCOC(C=C)CC(C)=O 462.6; ΔH 788.4 - 749.9 = 38.5 kJ/mol